Bonds broken and formed (computed, gas phase, 298.15 K, bond dissociation enthalpies in kJ/mol, from a machine-learned potential, ±1.9 kJ/mol)

NC1CCN(S)C1 + Br → NC1CCN(Br)C1 + S
Broken: N-S in NC1CCN(S)C1 250.1, Br-H in Br 364.7
Formed: N-Br in NC1CCN(Br)C1 189.4, S-H in S 380.5
ΔH = 614.8 - 569.9 = 44.9 kJ/mol

O=CCS(=O)(=O)NCO + BrBr → O=CBr + O=S(=O)(CBr)NCO
Broken: C-C in O=CCS(=O)(=O)NCO 347.4, Br-Br in BrBr 192.5
Formed: C-Br in O=CBr 283.1, C-Br in O=S(=O)(CBr)NCO 283.3
ΔH = 539.9 - 566.4 = -26.5 kJ/mol

NCOCBr + ClCl → Cl + NCOC(Cl)Br
Broken: H-C in NCOCBr 404.5, Cl-Cl in ClCl 242.0
Formed: H-Cl in Cl 431.1, C-Cl in NCOC(Cl)Br 332.1
ΔH = 646.5 - 763.2 = -116.7 kJ/mol

NCN + Cl → NCCl + N
Broken: C-N in NCN 342.5, Cl-H in Cl 431.1
Formed: C-Cl in NCCl 342.8, N-H in N 448.6
ΔH = 773.6 - 791.4 = -17.8 kJ/mol